**Bond dissociation enthalpies, calculated (gas phase, 298.15 K, from a machine-learned potential, ±0.5 kcal/mol)**

**CC(=O)NC(C)CCBr**

| bond | radicals formed | bond dissociation enthalpy (kcal/mol) |
| --- | --- | --- |
| C-C | [CH3] + CC(CCBr)N[C]=O | 88.6 |
| C-N | C[C]=O + CC([NH])CCBr | 95.9 |
| C-N | CC([NH])=O + C[CH]CCBr | 96.1 |
| C-C | CC(=O)N[CH]CCBr + [CH3] | 83.7 |
| C-C | C[CH]NC(C)=O + [CH2]CBr | 81.6 |
| C-C | [CH2]C(C)NC(C)=O + [CH2]Br | 90.5 |
| C-Br | [CH2]CC(C)NC(C)=O + [Br] | 71.3 |
| C-H | [CH2]C(=O)NC(C)CCBr + [H] | 98.3 |
| N-H | CC(=O)[N]C(C)CCBr + [H] | 107.4 |
| C-H | C[C](CCBr)NC(C)=O + [H] | 95.2 |
| C-H | [CH2]C(CCBr)NC(C)=O + [H] | 102.1 |
| C-H | CC(=O)NC(C)[CH]CBr + [H] | 96.3 |
| C-H | CC(=O)NC(C)C[CH]Br + [H] | 98.6 |

**CC(=O)NC(C)CCC(F)(F)F**

| bond | radicals formed | bond dissociation enthalpy (kcal/mol) |
| --- | --- | --- |
| C-C | [CH3] + CC(CCC(F)(F)F)N[C]=O | 88.5 |
| C-N | C[C]=O + CC([NH])CCC(F)(F)F | 96.7 |
| C-N | CC([NH])=O + C[CH]CCC(F)(F)F | 96.3 |
| C-C | CC(=O)N[CH]CCC(F)(F)F + [CH3] | 85.3 |
| C-C | C[CH]NC(C)=O + [CH2]CC(F)(F)F | 84.8 |
| C-C | [CH2]C(C)NC(C)=O + [CH2]C(F)(F)F | 94.1 |
| C-C | [CH2]CC(C)NC(C)=O + F[C](F)F | 102.1 |
| C-F | CC(=O)NC(C)CC[C](F)F + [F] | 128.1 |
| C-H | [CH2]C(=O)NC(C)CCC(F)(F)F + [H] | 98.5 |
| N-H | CC(=O)[N]C(C)CCC(F)(F)F + [H] | 107.4 |
| C-H | C[C](CCC(F)(F)F)NC(C)=O + [H] | 94.3 |
| C-H | [CH2]C(CCC(F)(F)F)NC(C)=O + [H] | 102.1 |
| C-H | CC(=O)NC(C)[CH]CC(F)(F)F + [H] | 100.6 |
| C-H | CC(=O)NC(C)C[CH]C(F)(F)F + [H] | 101.9 |

**CC(=O)NC(C)CCC1CC1**

| bond | radicals formed | bond dissociation enthalpy (kcal/mol) |
| --- | --- | --- |
| C-C | [CH3] + CC(CCC1CC1)N[C]=O | 87.7 |
| C-N | C[C]=O + CC([NH])CCC1CC1 | 96.5 |
| C-N | CC([NH])=O + C[CH]CCC1CC1 | 95.7 |
| C-C | CC(=O)N[CH]CCC1CC1 + [CH3] | 84.0 |
| C-C | C[CH]NC(C)=O + [CH2]CC1CC1 | 83.3 |
| C-C | [CH2]C(C)NC(C)=O + [CH2]C1CC1 | 86.8 |
| C-C | [CH2]CC(C)NC(C)=O + [CH]1CC1 | 98.1 |
| C-H | [CH2]C(=O)NC(C)CCC1CC1 + [H] | 98.4 |
| N-H | CC(=O)[N]C(C)CCC1CC1 + [H] | 106.9 |
| C-H | C[C](CCC1CC1)NC(C)=O + [H] | 94.2 |
| C-H | [CH2]C(CCC1CC1)NC(C)=O + [H] | 101.8 |
| C-H | CC(=O)NC(C)[CH]CC1CC1 + [H] | 99.3 |
| C-H | CC(=O)NC(C)C[CH]C1CC1 + [H] | 95.9 |
| C-H | CC(=O)NC(C)CC[C]1CC1 + [H] | 105.4 |
| C-H | CC(=O)NC(C)CCC1[CH]C1 + [H] | 109.0 |

**CC(=O)NC(C)CCC=O**

| bond | radicals formed | bond dissociation enthalpy (kcal/mol) |
| --- | --- | --- |
| C-C | [CH3] + CC(CCC=O)N[C]=O | 88.5 |
| C-N | C[C]=O + CC([NH])CCC=O | 99.0 |
| C-N | CC([NH])=O + C[CH]CCC=O | 97.7 |
| C-C | CC(=O)N[CH]CCC=O + [CH3] | 83.0 |
| C-C | C[CH]NC(C)=O + [CH2]CC=O | 85.2 |
| C-C | [CH2]C(C)NC(C)=O + [CH2]C=O | 85.2 |
| C-C | [CH2]CC(C)NC(C)=O + [CH]=O | 85.6 |
| C-H | [CH2]C(=O)NC(C)CCC=O + [H] | 98.4 |
| N-H | CC(=O)[N]C(C)CCC=O + [H] | 108.6 |
| C-H | C[C](CCC=O)NC(C)=O + [H] | 94.3 |
| C-H | [CH2]C(CCC=O)NC(C)=O + [H] | 102.6 |
| C-H | CC(=O)NC(C)[CH]CC=O + [H] | 99.7 |
| C-H | CC(=O)NC(C)C[CH]C=O + [H] | 90.2 |
| C-H | CC(=O)NC(C)CC[C]=O + [H] | 90.3 |

**CC(=O)NC(C)CCCN**

| bond | radicals formed | bond dissociation enthalpy (kcal/mol) |
| --- | --- | --- |
| C-C | [CH3] + CC(CCCN)N[C]=O | 87.7 |
| C-N | C[C]=O + CC([NH])CCCN | 98.2 |
| C-N | CC([NH])=O + C[CH]CCCN | 97.4 |
| C-C | CC(=O)N[CH]CCCN + [CH3] | 81.8 |
| C-C | C[CH]NC(C)=O + [CH2]CCN | 84.8 |
| C-C | [CH2]C(C)NC(C)=O + [CH2]CN | 91.3 |
| C-C | [CH2]CC(C)NC(C)=O + [CH2]N | 83.2 |
| C-N | [CH2]CCC(C)NC(C)=O + [NH2] | 87.1 |
| C-H | [CH2]C(=O)NC(C)CCCN + [H] | 98.3 |
| N-H | CC(=O)[N]C(C)CCCN + [H] | 107.9 |
| C-H | C[C](CCCN)NC(C)=O + [H] | 92.7 |
| C-H | [CH2]C(CCCN)NC(C)=O + [H] | 102.3 |
| C-H | CC(=O)NC(C)[CH]CCN + [H] | 97.7 |
| C-H | CC(=O)NC(C)C[CH]CN + [H] | 98.0 |
| C-H | CC(=O)NC(C)CC[CH]N + [H] | 90.5 |
| N-H | CC(=O)NC(C)CCC[NH] + [H] | 99.5 |

**CC(=O)NC(C)CCCO**

| bond | radicals formed | bond dissociation enthalpy (kcal/mol) |
| --- | --- | --- |
| C-C | [CH3] + CC(CCCO)N[C]=O | 90.5 |
| C-N | C[C]=O + CC([NH])CCCO | 98.9 |
| C-N | CC([NH])=O + C[CH]CCCO | 99.6 |
| C-C | CC(=O)N[CH]CCCO + [CH3] | 85.0 |
| C-C | C[CH]NC(C)=O + [CH2]CCO | 87.1 |
| C-C | [CH2]C(C)NC(C)=O + [CH2]CO | 93.5 |
| C-C | [CH2]CC(C)NC(C)=O + [CH2]O | 89.9 |
| C-O | [CH2]CCC(C)NC(C)=O + [OH] | 98.0 |
| C-H | [CH2]C(=O)NC(C)CCCO + [H] | 102.2 |
| N-H | CC(=O)[N]C(C)CCCO + [H] | 108.4 |
| C-H | C[C](CCCO)NC(C)=O + [H] | 96.9 |
| C-H | [CH2]C(CCCO)NC(C)=O + [H] | 102.1 |
| C-H | CC(=O)NC(C)[CH]CCO + [H] | 100.3 |
| C-H | CC(=O)NC(C)C[CH]CO + [H] | 98.3 |
| C-H | CC(=O)NC(C)CC[CH]O + [H] | 97.7 |
| O-H | CC(=O)NC(C)CCC[O] + [H] | 108.1 |